## Enthalpies of isomers (computed, gas phase, 298.15 K)

### C11H16F3N5O2 (±0.9 kcal/mol)

isomer: relative enthalpy (kcal/mol)
CN(COC(F)(F)F)c1cnnc(O[C@H]2CCCNC2)n1: 22.6
CC[C@H]1[C@@H](NC(=O)c2cnn[nH]2)CNC[C@@H]1OC(F)(F)F: 0.0

### C6H7NO4 (±0.2 kcal/mol)

O=C[C@H](/C=C\[C@@H]1CO1)[N+](=O)[O-]: 1.0
O=C[C@H](/C=C\[C@H]1CO1)[N+](=O)[O-]: 0.3
O=C[C@H](/C=C/[C@@H]1CO1)[N+](=O)[O-]: 0.2
O=C[C@H](/C=C/[C@H]1CO1)[N+](=O)[O-]: 0.0

### C10H16N2 (±0.2 kcal/mol)

C#C[C@]12NCC[C@@H]1NCC2(C)C: 13.4
C#C[C@]12NCC[C@H]1NCC2(C)C: 0.0

### C2N4O (±0.3 kcal/mol)

N#Cc1nnon1: 9.1
N#Cc1nnno1: 0.0